# Calculated effects of one substituent (gas phase, 298.15 K, machine-learned potential, ±3 kJ/mol)

## Bond dissociation enthalpy

substituent,molecule,product,bond dissociation enthalpy (kJ/mol)
carboxy,O=CC(NC(=O)c1ccccc1)C(=O)O,O=CC(NC(=O)c1c[c]ccc1)C(=O)O + [H],474
hydroxy,O=CC(O)NC(=O)c1ccccc1,O=CC(O)NC(=O)c1c[c]ccc1 + [H],473
formyl,O=CC(C=O)NC(=O)c1ccccc1,O=CC(C=O)NC(=O)c1c[c]ccc1 + [H],473
dimethylamino,CN(C)C(C=O)NC(=O)c1ccccc1,CN(C)C(C=O)NC(=O)c1c[c]ccc1 + [H],472
acetoxy,CC(=O)OC(C=O)NC(=O)c1ccccc1,CC(=O)OC(C=O)NC(=O)c1c[c]ccc1 + [H],473

substituent,molecule,product,bond dissociation enthalpy (kJ/mol)
acetyl,CC(=O)COC(=O)CC(C)=O,CC(=O)[CH]OC(=O)CC(C)=O + [H],382
cyclopropyl,CC(=O)COC(=O)CC1CC1,CC(=O)[CH]OC(=O)CC1CC1 + [H],380
dimethylamino,CC(=O)COC(=O)CN(C)C,CC(=O)[CH]OC(=O)CN(C)C + [H],380
4-(trifluoromethyl)phenyl,CC(=O)COC(=O)Cc1ccc(C(F)(F)F)cc1,CC(=O)[CH]OC(=O)Cc1ccc(C(F)(F)F)cc1 + [H],384
methylsulfonyl,CC(=O)COC(=O)CS(C)(=O)=O,CC(=O)[CH]OC(=O)CS(C)(=O)=O + [H],389

## Proton affinity

substituent,molecule,product,proton affinity (kJ/mol)
methoxycarbonyl,COC(=O)COC(=O)c1cccc(C)c1,COC(=O)C[OH+]C(=O)c1cccc(C)c1,804
benzyl,Cc1cccc(C(=O)OCCc2ccccc2)c1,Cc1cccc(C(=O)[OH+]CCc2ccccc2)c1,809
acetoxy,CC(=O)OCOC(=O)c1cccc(C)c1,CC(=O)OC[OH+]C(=O)c1cccc(C)c1,791
methylthio,CSCOC(=O)c1cccc(C)c1,CSC[OH+]C(=O)c1cccc(C)c1,785
formyl,Cc1cccc(C(=O)OCC=O)c1,Cc1cccc(C(=O)[OH+]CC=O)c1,788